**Bonds broken and formed, calculated (gas phase, 298.15 K, bond dissociation enthalpies in kJ/mol, ±2 kJ/mol)**

C=Cc1cccc(C#N)c1 + ClCl → C=Cc1cccc(C#N)c1Cl + Cl: ΔH -111.3 kJ/mol
  broken: C-H in C=Cc1cccc(C#N)c1 476.8, Cl-Cl in ClCl 242.0
  formed: C-Cl in C=Cc1cccc(C#N)c1Cl 399.0, H-Cl in Cl 431.1

C#CC(C=C)S(C)=O + Cl → C#CCl + C=CCS(C)=O: ΔH 73.1 kJ/mol
  broken: C-C in C#CC(C=C)S(C)=O 459.8, Cl-H in Cl 431.1
  formed: C-Cl in C#CCl 458.6, C-H in C=CCS(C)=O 359.2

CN(C)CC(=O)c1cccc(C(N)=O)c1 + Cl → CN(C)CC(=O)c1cc(C(N)=O)ccc1Cl + [H][H]: ΔH 79.8 kJ/mol
  broken: C-H in CN(C)CC(=O)c1cccc(C(N)=O)c1 468.7, Cl-H in Cl 431.1
  formed: C-Cl in CN(C)CC(=O)c1cc(C(N)=O)ccc1Cl 384.6, H-H in [H][H] 435.4